# Computed reaction enthalpies from bond strengths (isolated molecules, 298.15 K, bond dissociation enthalpies in kJ/mol, from a machine-learned potential, ±2 kJ/mol)

CC(=O)C(=O)CC1CCC1 + F -> O=C(CF)C(=O)CC1CCC1 + [H][H]; broken C-H in CC(=O)C(=O)CC1CCC1 397.9, F-H in F 570.3; formed C-F in O=C(CF)C(=O)CC1CCC1 422.3, H-H in [H][H] 435.4; ΔH 968.2 - 857.7 = 110.5 kJ/mol

CC(=O)C(=O)CCO + BrBr -> OCCBr + CC(=O)C(=O)Br; broken C-C in CC(=O)C(=O)CCO 359.2, Br-Br in BrBr 192.5; formed C-Br in OCCBr 302.7, C-Br in CC(=O)C(=O)Br 274.1; ΔH 551.7 - 576.8 = -25.1 kJ/mol

CC(=O)C(=O)Cc1ccc(Cl)cc1 + BrBr -> CC(=O)Br + O=C(Br)Cc1ccc(Cl)cc1; broken C-C in CC(=O)C(=O)Cc1ccc(Cl)cc1 311.2, Br-Br in BrBr 192.5; formed C-Br in CC(=O)Br 290.0, C-Br in O=C(Br)Cc1ccc(Cl)cc1 290.3; ΔH 503.7 - 580.3 = -76.6 kJ/mol

CC(=O)C(=O)Cc1ccc([N+](=O)[O-])cc1 + F -> CC(=O)C(=O)Cc1ccc(F)cc1 + O=[NH+][O-]; broken C-N in CC(=O)C(=O)Cc1ccc([N+](=O)[O-])cc1 308.0, F-H in F 570.3; formed C-F in CC(=O)C(=O)Cc1ccc(F)cc1 529.6, N-H in O=[NH+][O-] 294.5; ΔH 878.3 - 824.1 = 54.2 kJ/mol

CC(=O)CC(=O)C(=O)CCCO + O -> O=C(O)C(=O)CCCO + CC(C)=O; broken C-C in CC(=O)CC(=O)C(=O)CCCO 330.1, O-H in O 496.4; formed C-O in O=C(O)C(=O)CCCO 454.4, C-H in CC(C)=O 403.2; ΔH 826.5 - 857.6 = -31.1 kJ/mol

CC(=O)CC(=O)C(=O)CS + N -> CC(=O)CN + O=CC(=O)CS; broken C-C in CC(=O)CC(=O)C(=O)CS 331.0, N-H in N 448.6; formed C-N in CC(=O)CN 337.7, C-H in O=CC(=O)CS 374.1; ΔH 779.6 - 711.8 = 67.8 kJ/mol

CC(=O)CC(=O)C(=O)C[N+](=O)[O-] + OO -> O=C(O)C(=O)C[N+](=O)[O-] + CC(=O)CO; broken C-C in CC(=O)CC(=O)C(=O)C[N+](=O)[O-] 324.4, O-O in OO 209.5; formed C-O in O=C(O)C(=O)C[N+](=O)[O-] 441.5, C-O in CC(=O)CO 378.1; ΔH 533.9 - 819.6 = -285.7 kJ/mol

CC(=O)CCC(=O)C(=O)CC(F)(F)F + C -> CCC(F)(F)F + CC(=O)CCC(=O)C=O; broken C-C in CC(=O)CCC(=O)C(=O)CC(F)(F)F 352.5, C-H in C 438.0; formed C-C in CCC(F)(F)F 392.8, C-H in CC(=O)CCC(=O)C=O 371.6; ΔH 790.5 - 764.4 = 26.1 kJ/mol